Bonds broken and formed, calculated (isolated molecules, 298.15 K, bond dissociation enthalpies in kJ/mol, machine-learned potential, ±1.9 kJ/mol)

CC(=O)OCN=[N+]=[N-] + hydrogen, [H][H] → [N-]=[N+]=NCO + acetaldehyde, CC=O: ΔH 31.0 kJ/mol
  broken: O-C in CC(=O)OCN=[N+]=[N-] 411.8, H-H in hydrogen, [H][H] 435.4
  formed: O-H in [N-]=[N+]=NCO 443.3, C-H in acetaldehyde, CC=O 372.9

methyl azide, CN=[N+]=[N-] + methane, C → CCN=[N+]=[N-] + hydrogen, [H][H]: ΔH 43.8 kJ/mol
  broken: C-H in methyl azide, CN=[N+]=[N-] 384.4, C-H in methane, C 438.0
  formed: C-C in CCN=[N+]=[N-] 343.2, H-H in hydrogen, [H][H] 435.4

COCCN=[N+]=[N-] + hydrogen fluoride, F → fluoromethane, CF + [N-]=[N+]=NCCO: ΔH 17.6 kJ/mol
  broken: C-O in COCCN=[N+]=[N-] 355.1, F-H in hydrogen fluoride, F 570.3
  formed: C-F in fluoromethane, CF 461.5, O-H in [N-]=[N+]=NCCO 446.3